**Deprotonation enthalpies of CC(C)(C)c1ncccc1S(C)(=O)=O (calculated, isolated molecules, 298.15 K, ±2 kJ/mol)**

ion formed: atom, deprotonation enthalpy (kJ/mol)
[CH2-]S(=O)(=O)c1cccnc1C(C)(C)C: C, 1497